**Reaction thermochemistry, calculated (gas phase, 298.15 K, from a machine-learned potential, ±0.8 kcal/mol)**

| reaction | type | ΔH (kcal/mol) |
| --- | --- | --- |
| CSc1cccc(C(=O)NCBr)c1 + ClCl = CSc1cccc(C(=O)NCBr)c1Cl + Cl | chlorination of the aromatic ring | -23.5 |
| CSc1cccc(C(=O)NCBr)c1 + C = CSc1cccc(C)c1 + O=CNCBr | exchange of groups with methane | 11.1 |
| CSc1cccc(C(=O)NCBr)c1 + O = CSc1cccc(C(=O)O)c1 + NCBr | hydrolysis of the C(=O)-N bond | 0.9 |
| CSc1cccc(C(=O)NCBr)c1 + ClCl = CSc1cccc(C(=O)NC(Cl)Br)c1 + Cl | chlorination of a saturated carbon | -25.2 |
| CSc1cccc(C(=O)NCBr)c1 + ClCl = O=C(NCBr)c1cccc(SCCl)c1 + Cl | chlorination of a saturated carbon | -26.2 |
| CSc1cccc(C(=O)NCBr)c1 + N = CSc1cccc(C(=O)NCN)c1 + Br | exchange of bromine for amino | 1.4 |
| CSc1cccc(C(=O)NCBr)c1 + O[N+](=O)[O-] = CSc1ccc([N+](=O)[O-])c(C(=O)NCBr)c1 + O | nitration of the aromatic ring with nitric acid | -24.4 |
| CSc1cccc(C(=O)NCBr)c1 + O[N+](=O)[O-] = CSc1cccc(C(=O)NCBr)c1[N+](=O)[O-] + O | nitration of the aromatic ring with nitric acid | -22.5 |
| CSc1cccc(C(=O)NCC#N)c1 + ClCl = CSc1cc(C(=O)NCC#N)ccc1Cl + Cl | chlorination of the aromatic ring | -26.9 |
| CSc1cccc(C(=O)NCC#N)c1 + ClCl = CSc1cccc(C(=O)NCC#N)c1Cl + Cl | chlorination of the aromatic ring | -24.1 |
| CSc1cccc(C(=O)NCC#N)c1 + OO = CS(=O)c1cccc(C(=O)NCC#N)c1 + O | oxidation of the sulfur atom with hydrogen peroxide | -50.4 |
| CSc1cccc(C(=O)NCC#N)c1 + O[N+](=O)[O-] = CSc1ccc([N+](=O)[O-])c(C(=O)NCC#N)c1 + O | nitration of the aromatic ring with nitric acid | -25.1 |
| CSc1cccc(C(=O)NCC#N)c1 + O = CSc1cccc(C(=O)NCC(N)=O)c1 | addition of water to the C≡N bond | -23.1 |
| CSc1cccc(C(=O)NCC#N)c1 + O[N+](=O)[O-] = CSc1cc(C(=O)NCC#N)ccc1[N+](=O)[O-] + O | nitration of the aromatic ring with nitric acid | -23.0 |
| CSc1cccc(C(=O)NCC#N)c1 + C = C#N + CCNC(=O)c1cccc(SC)c1 | exchange of groups with methane | 4.7 |
| CSc1cccc(C(=O)NCC#N)c1 + C = CSc1cccc(C)c1 + N#CCNC=O | exchange of groups with methane | 10.2 |
| CSc1cccc(C(=O)NCC(=O)O)c1 + ClCl = CSc1cc(C(=O)NCC(=O)O)ccc1Cl + Cl | chlorination of the aromatic ring | -27.1 |
| CSc1cccc(C(=O)NCC(=O)O)c1 + CO = COC(=O)CNC(=O)c1cccc(SC)c1 + O | esterification with methanol | -5.2 |
| CSc1cccc(C(=O)NCC(=O)O)c1 = CNC(=O)c1cccc(SC)c1 + O=C=O | loss of carbon dioxide | -5.5 |
| CSc1cccc(C(=O)NCC(=O)O)c1 + ClCl = CSc1ccc(Cl)c(C(=O)NCC(=O)O)c1 + Cl | chlorination of the aromatic ring | -26.5 |
| CSc1cccc(C(=O)NCC(=O)O)c1 + O[N+](=O)[O-] = CSc1cccc(C(=O)NCC(=O)O)c1[N+](=O)[O-] + O | nitration of the aromatic ring with nitric acid | -21.5 |
| CSc1cccc(C(=O)NCC(=O)O)c1 + O = CSc1cccc(C(=O)O)c1 + NCC(=O)O | hydrolysis of the C(=O)-N bond | 5.2 |
| CSc1cccc(C(=O)NCC(=O)O)c1 + ClCl = O=C(O)CNC(=O)c1cccc(SCCl)c1 + Cl | chlorination of a saturated carbon | -25.9 |
| CSc1cccc(C(=O)NCC(=O)O)c1 + CN = CNC(=O)CNC(=O)c1cccc(SC)c1 + O | condensation of the acid with methylamine | -7.6 |